**Computed proton affinities (isolated molecules, 298.15 K, ±2 kJ/mol)**

Cc1ncn(CO)n1:

ion formed: atom | proton affinity (kJ/mol)
Cc1nn(CO)c[nH+]1: N | 922.9
Cc1ncn(CO)[nH+]1: N | 881.5

Cc1ncnc(Br)n1:

Cc1nc(Br)nc[nH+]1: N | 859.7
Cc1ncnc(Br)[nH+]1: N | 855.6
Cc1nc[nH+]c(Br)n1: N | 855.4

Cc1ncnc(COP(C)C)c1N(C)c1nc2ncccc2o1:

Cc1ncnc(CO[PH+](C)C)c1N(C)c1nc2ncccc2o1: P | 992.8
Cc1ncnc(COP(C)C)c1N(C)c1nc2[nH+]cccc2o1: N | 983.9
Cc1ncnc(COP(C)C)c1N(C)c1[nH+]c2ncccc2o1: N | 961.3
Cc1nc[nH+]c(COP(C)C)c1N(C)c1nc2ncccc2o1: N | 948.1
Cc1[nH+]cnc(COP(C)C)c1N(C)c1nc2ncccc2o1: N | 920.2
Cc1ncnc(COP(C)C)c1[NH+](C)c1nc2ncccc2o1: N | 868.5

Cc1ncnc(NO)n1:

Cc1nc(NO)nc[nH+]1: N | 923.5
Cc1nc[nH+]c(NO)n1: N | 904.5
Cc1ncnc(NO)[nH+]1: N | 904.4
Cc1ncnc([NH2+]O)n1: N | 824.8

Cc1ncncc1C(C)(C)C:

Cc1nc[nH+]cc1C(C)(C)C: N | 934.1
Cc1[nH+]cncc1C(C)(C)C: N | 932.0

Cc1ncncc1Cl:

Cc1nc[nH+]cc1Cl: N | 887.6
Cc1[nH+]cncc1Cl: N | 886.7